Effects of one substituent, calculated (isolated molecules, 298.15 K, ±0.5 kcal/mol):

Addition of hydrogen cyanide to the carbonyl group with C#N:

substituent	molecule	product	reaction enthalpy (kcal/mol)
carbamoyl	NC(=O)CC(=O)Cc1ccc(Cl)cc1	N#CC(O)(CC(N)=O)Cc1ccc(Cl)cc1	-13.9
acetoxy	CC(=O)OCC(=O)Cc1ccc(Cl)cc1	CC(=O)OCC(O)(C#N)Cc1ccc(Cl)cc1	-13.3
oxiranyl	O=C(Cc1ccc(Cl)cc1)CC1CO1	N#CC(O)(Cc1ccc(Cl)cc1)CC1CO1	-13.0
H	CC(=O)Cc1ccc(Cl)cc1	CC(O)(C#N)Cc1ccc(Cl)cc1	-12.4
hydroxy	O=C(CO)Cc1ccc(Cl)cc1	N#CC(O)(CO)Cc1ccc(Cl)cc1	-12.3
dimethylphosphino	CP(C)CC(=O)Cc1ccc(Cl)cc1	CP(C)CC(O)(C#N)Cc1ccc(Cl)cc1	-11.2
trimethylsilyl	C[Si](C)(C)CC(=O)Cc1ccc(Cl)cc1	C[Si](C)(C)CC(O)(C#N)Cc1ccc(Cl)cc1	-8.7

Deprotonation enthalpy:

substituent	molecule	product	deprotonation enthalpy (kcal/mol)
nitro	C#CCNC(=O)C[N+](=O)[O-]	C#CCNC(=O)[CH-][N+](=O)[O-]	329.4
peroxycarboxy	C#CCNC(=O)CC(=O)OO	C#CCNC(=O)[CH-]C(=O)OO	331.9
formyl	C#CCNC(=O)CC=O	C#CCNC(=O)[CH-]C=O	335.1
acetyl	C#CCNC(=O)CC(C)=O	C#CCNC(=O)[CH-]C(C)=O	338.2
cyano	C#CCNC(=O)CC#N	C#CCNC(=O)[CH-]C#N	341.2
carbamoyl	C#CCNC(=O)CC(N)=O	C#CCNC(=O)[CH-]C(N)=O	346.2
difluoromethyl	C#CCNC(=O)CC(F)F	C#CCNC(=O)[CH-]C(F)F	355.0
phenyl	C#CCNC(=O)Cc1ccccc1	C#CCNC(=O)[CH-]c1ccccc1	357.8
vinyl	C#CCNC(=O)CC=C	C#CCNC(=O)[CH-]C=C	358.5
mercapto	C#CCNC(=O)CS	C#CCNC(=O)[CH-]S	358.8
4-aminophenyl	C#CCNC(=O)Cc1ccc(N)cc1	C#CCNC(=O)[CH-]c1ccc(N)cc1	359.2
methylthio	C#CCNC(=O)CSC	C#CCNC(=O)[CH-]SC	359.3
bromo	C#CCNC(=O)CBr	C#CCNC(=O)[CH-]Br	362.5
hydroxymethyl	C#CCNC(=O)CCO	C#CCNC(=O)[CH-]CO	365.0
acetoxy	C#CCNC(=O)COC(C)=O	C#CCNC(=O)[CH-]OC(C)=O	366.9
cyclopropyl	C#CCNC(=O)CC1CC1	C#CCNC(=O)[CH-]C1CC1	370.6
fluoro	C#CCNC(=O)CF	C#CCNC(=O)[CH-]F	372.3
amino	C#CCNC(=O)CN	C#CCNC(=O)[CH-]N	373.0
methoxy	C#CCNC(=O)COC	C#CCNC(=O)[CH-]OC	374.1
dimethylamino	C#CCNC(=O)CN(C)C	C#CCNC(=O)[CH-]N(C)C	375.4

Proton affinity:

substituent	molecule	product	proton affinity (kcal/mol)
nitro	O=[N+]([O-])c1cnc(Br)nc1	O=[N+]([O-])c1cnc(Br)[nH+]c1	196.2
cyano	N#Cc1cnc(Br)nc1	N#Cc1cnc(Br)[nH+]c1	196.7
trifluoromethyl	FC(F)(F)c1cnc(Br)nc1	FC(F)(F)c1cnc(Br)[nH+]c1	200.8
chloro	Clc1cnc(Br)nc1	Clc1cnc(Br)[nH+]c1	204.1
bromo	Brc1cnc(Br)nc1	Brc1cnc(Br)[nH+]c1	204.9
ethynyl	C#Cc1cnc(Br)nc1	C#Cc1cnc(Br)[nH+]c1	207.6
carbamoyl	NC(=O)c1cnc(Br)nc1	NC(=O)c1cnc(Br)[nH+]c1	207.9
methoxycarbonyl	COC(=O)c1cnc(Br)nc1	COC(=O)c1cnc(Br)[nH+]c1	208.2
mercapto	Sc1cnc(Br)nc1	Sc1cnc(Br)[nH+]c1	208.7
hydroxy	Oc1cnc(Br)nc1	Oc1cnc(Br)[nH+]c1	209.5
vinyl	C=Cc1cnc(Br)nc1	C=Cc1cnc(Br)[nH+]c1	211.6
methylthio	CSc1cnc(Br)nc1	CSc1cnc(Br)[nH+]c1	212.3
phenyl	Brc1ncc(-c2ccccc2)cn1	Brc1ncc(-c2ccccc2)c[nH+]1	213.9
cyclopropyl	Brc1ncc(C2CC2)cn1	Brc1ncc(C2CC2)c[nH+]1	214.4
amino	Nc1cnc(Br)nc1	Nc1cnc(Br)[nH+]c1	214.9
tert-butyl	CC(C)(C)c1cnc(Br)nc1	CC(C)(C)c1cnc(Br)[nH+]c1	215.5
acetamido	CC(=O)Nc1cnc(Br)nc1	CC(=O)Nc1cnc(Br)[nH+]c1	215.5
aminomethyl	NCc1cnc(Br)nc1	NCc1cnc(Br)[nH+]c1	215.8
benzyl	Brc1ncc(Cc2ccccc2)cn1	Brc1ncc(Cc2ccccc2)c[nH+]1	216.0
dimethylamino	CN(C)c1cnc(Br)nc1	CN(C)c1cnc(Br)[nH+]c1	219.9